Distorted molecules, calculated positions (pm) and forces (nN, ±0.014). Atoms in the order of the SMILES, hydrogens last

C=C[C@@](O)(C#N)CC1CCC1

Energy above the relaxed shape: 55 zJ

atom,x (pm),y (pm),z (pm),Fx (nN),Fy (nN),Fz (nN)
C1,218.3,96.4,184.6,2.188,-1.787,1.605
C2,87.0,99.1,191.6,-2.226,1.481,-2.773
C3,0.0,153.8,74.6,-0.946,-1.556,1.828
O4,-75.1,266.0,119.2,0.247,0.197,0.093
C5,81.6,192.9,-41.0,0.747,-0.007,-0.311
N6,151.2,224.4,-128.1,-0.310,-0.041,0.204
C7,-106.5,49.3,32.7,1.683,0.405,-2.154
C8,-50.4,-82.8,-18.2,1.483,2.157,-0.829
C9,16.4,-88.8,-158.9,1.984,0.861,0.059
C10,-42.8,-227.6,-176.8,-3.074,0.123,-2.729
C11,-147.1,-184.5,-69.6,-0.212,-4.055,1.557
H12,275.8,120.5,94.2,-0.522,0.088,0.915
H13,269.6,52.0,272.8,-0.042,0.922,-1.436
H14,28.5,68.0,277.3,0.243,0.060,0.008
H15,-12.5,330.1,154.4,-0.149,0.022,-0.020
H16,-169.5,96.9,-44.1,0.295,-0.310,0.214
H17,-168.7,28.3,114.9,-1.206,0.013,2.111
H18,19.3,-126.2,53.0,-0.070,-0.128,0.402
H19,125.2,-79.4,-167.0,-0.276,0.016,0.288
H20,-25.0,-13.7,-225.7,-0.451,-0.127,-0.121
H21,20.7,-307.4,-144.5,0.608,-0.486,0.539
H22,-84.7,-255.1,-279.5,0.989,0.630,2.147
H23,-179.0,-263.5,2.4,0.105,0.859,-0.738
H24,-234.1,-140.0,-111.2,-1.085,0.661,-0.854

C=C(C)[C@@H]1C=C1C1CC1

Energy above the relaxed shape: 193 zJ

atom,x (pm),y (pm),z (pm),Fx (nN),Fy (nN),Fz (nN)
C1,223.9,-109.7,-122.7,-7.917,5.044,-2.037
C2,150.1,-0.1,-64.6,6.118,-6.759,-1.560
C3,207.3,61.1,58.7,-0.078,0.467,-2.099
C4,23.5,47.2,-116.3,0.516,-5.000,-4.627
C5,-22.1,180.2,-92.0,2.526,11.097,-4.147
C6,-84.6,95.2,-28.8,-6.712,-6.409,6.351
C7,-190.3,39.0,64.6,4.695,2.297,-0.728
C8,-247.7,-91.2,34.3,-1.199,-1.772,-0.542
C9,-143.1,-85.3,147.3,-5.057,1.873,0.044
H10,181.4,-153.6,-220.4,1.281,0.883,2.699
H11,314.0,-145.3,-86.2,2.313,-0.702,1.154
H12,295.9,12.3,91.8,1.297,-0.293,-0.072
H13,137.6,50.8,134.9,-2.243,0.066,2.637
H14,221.3,166.6,41.4,0.506,0.684,0.272
H15,-5.5,-9.5,-213.4,0.598,1.623,2.213
H16,-9.1,287.0,-122.2,-0.198,-2.058,0.629
H17,-246.7,117.7,114.0,-0.141,-0.720,0.095
H18,-224.6,-140.9,-61.7,0.365,0.635,1.264
H19,-353.5,-100.1,57.4,0.417,-0.306,0.404
H20,-183.1,-87.1,251.6,0.970,-0.318,-1.813
H21,-52.6,-132.4,123.9,1.940,-0.334,-0.137